Bonds broken and formed (computed, gas phase, 298.15 K, bond dissociation enthalpies in kJ/mol, machine-learned potential, ±3 kJ/mol)

CCOC1CC(C(=O)N(C(=O)O)c2cc[nH]n2)(C(F)(F)F)OC1N + C → CC(=O)O + CCOC1CC(C(=O)Nc2cc[nH]n2)(C(F)(F)F)OC1N: ΔH -38 kJ/mol
  broken: C-N in CCOC1CC(C(=O)N(C(=O)O)c2cc[nH]n2)(C(F)(F)F)OC1N 350, C-H in C 438
  formed: C-C in CC(=O)O 392, N-H in CCOC1CC(C(=O)Nc2cc[nH]n2)(C(F)(F)F)OC1N 434